Calculated bond lengths and angles (isolated molecules, atoms numbered as in the SMILES, hydrogens last):

NC[C@H](O)C[N+](=O)[O-]:

bond: length (Å)
- N1-C2: 1.463
- C2-C3: 1.523
- C3-O4: 1.408
- C3-C5: 1.533
- C5-N6: 1.486
- N6=O7: 1.220
- N6-O8: 1.226
- N1-H9: 1.012
- N1-H10: 1.009
- C2-H11: 1.089
- C2-H12: 1.093
- C3-H13: 1.089
- O4-H14: 0.967
- C5-H15: 1.084
- C5-H16: 1.085

angle: value (degrees)
- N1-C2-C3: 108.6
- C2-C3-O4: 110.2
- C2-C3-C5: 112.7
- O4-C3-C5: 107.1
- C3-C5-N6: 110.0
- C5-N6-O7: 117.5
- C5-N6-O8: 117.3
- O7-N6-O8: 125.1

CC(=O)Nc1cc(S)n[nH]1:

bond: length (Å)
- C1-C2: 1.505
- C2=O3: 1.218
- C2-N4: 1.367
- N4-C5: 1.392
- C5:C6: 1.379
- C6:C7: 1.411
- C7-S8: 1.751
- C7:N9: 1.326
- N9:N10: 1.355
- N10:C5: 1.344
- C1-H11: 1.087
- C1-H12: 1.087
- C1-H13: 1.088
- N4-H14: 1.003
- C6-H15: 1.075
- S8-H16: 1.337
- N10-H17: 1.006

angle: value (degrees)
- C1-C2-O3: 122.3
- C1-C2-N4: 115.5
- O3-C2-N4: 122.2
- C2-N4-C5: 124.8
- N4-C5-C6: 129.2
- N4-C5-N10: 123.1
- C6-C5-N10: 107.7
- C5-C6-C7: 103.3
- C6-C7-S8: 125.7
- C6-C7-N9: 112.5
- S8-C7-N9: 121.8
- C7-N9-N10: 104.2
- N9-N10-C5: 112.2

CSc1ccc(C(C)(C)C)o1:

bond: length (Å)
- C1-S2: 1.809
- S2-C3: 1.731
- C3:C4: 1.359
- C4:C5: 1.431
- C5:C6: 1.360
- C6-C7: 1.496
- C7-C8: 1.532
- C7-C9: 1.525
- C7-C10: 1.532
- C6:O11: 1.364
- O11:C3: 1.371
- C1-H12: 1.088
- C1-H13: 1.086
- C1-H14: 1.086
- C4-H15: 1.075
- C5-H16: 1.075
- C8-H17: 1.090
- C8-H18: 1.091
- C8-H19: 1.089
- C9-H20: 1.090
- C9-H21: 1.090
- C9-H22: 1.090
- C10-H23: 1.090
- C10-H24: 1.091
- C10-H25: 1.089

angle: value (degrees)
- C1-S2-C3: 100.1
- S2-C3-C4: 131.7
- S2-C3-O11: 118.4
- C4-C3-O11: 109.8
- C3-C4-C5: 106.5
- C4-C5-C6: 106.6
- C5-C6-C7: 133.8
- C5-C6-O11: 109.9
- C7-C6-O11: 116.3
- C6-C7-C8: 109.5
- C6-C7-C9: 109.1
- C6-C7-C10: 109.4
- C8-C7-C9: 109.7
- C8-C7-C10: 109.5

N[C@H]1C[C@H]2CCC[C@H](NC(=O)[C@H]3CC[C@H]4CCCCC[C@H]43)[C@@]2(N)N1:

bond: length (Å)
- N1-C2: 1.461
- C2-C3: 1.525
- C3-C4: 1.538
- C4-C5: 1.527
- C5-C6: 1.524
- C6-C7: 1.538
- C7-C8: 1.527
- C8-N9: 1.456
- N9-C10: 1.355
- C10=O11: 1.226
- C10-C12: 1.511
- C12-C13: 1.526
- C13-C14: 1.534
- C14-C15: 1.554
- C15-C16: 1.525
- C16-C17: 1.529
- C17-C18: 1.526
- C18-C19: 1.524
- C19-C20: 1.530
- C20-C21: 1.532
- C8-C22: 1.541
- C22-N23: 1.461
- C22-N24: 1.464
- N24-C2: 1.462
- C22-C4: 1.554
- C21-C12: 1.543
- C21-C15: 1.549
- N1-H25: 1.011
- N1-H26: 1.014
- C2-H27: 1.090
- C3-H28: 1.088
- C3-H29: 1.089
- C4-H30: 1.092
- C5-H31: 1.094
- C5-H32: 1.091
- C6-H33: 1.090
- C6-H34: 1.091
- C7-H35: 1.091
- C7-H36: 1.091
- C8-H37: 1.089
- N9-H38: 1.005
- C12-H39: 1.094
- C13-H40: 1.090
- C13-H41: 1.093
- C14-H42: 1.090
- C14-H43: 1.090
- C15-H44: 1.093
- C16-H45: 1.095
- C16-H46: 1.093
- C17-H47: 1.091
- C17-H48: 1.094
- C18-H49: 1.092
- C18-H50: 1.094
- C19-H51: 1.094
- C19-H52: 1.092
- C20-H53: 1.094
- C20-H54: 1.093
- C21-H55: 1.091
- N23-H56: 1.015
- N23-H57: 1.014
- N24-H58: 1.013

angle: value (degrees)
- N1-C2-C3: 110.8
- N1-C2-N24: 118.1
- C3-C2-N24: 101.6
- C2-C3-C4: 105.1
- C3-C4-C5: 114.6
- C3-C4-C22: 105.5
- C5-C4-C22: 112.6
- C4-C5-C6: 109.8
- C5-C6-C7: 111.5
- C6-C7-C8: 112.4
- C7-C8-N9: 109.1
- C7-C8-C22: 112.7
- N9-C8-C22: 111.4
- C8-N9-C10: 123.5